Molecules relaxed and distorted, calculated positions (Å). Atoms in the order of the SMILES, hydrogens last

O=C(CB(O)O)O/N=C\c1ccc(Cl)cc1

Relaxed:
atom x y z
O1 0.094 -3.099 -1.525
C2 -0.287 -2.571 -0.519
C3 -0.773 -3.260 0.711
B4 0.256 -3.151 1.914
O5 1.608 -3.076 1.746
O6 -0.237 -3.208 3.176
O7 -0.222 -1.193 -0.494
N8 -0.490 -0.655 0.776
C9 -0.437 0.626 0.785
C10 -0.168 1.631 -0.245
C11 0.122 1.374 -1.593
C12 0.363 2.423 -2.469
C13 0.317 3.734 -2.009
Cl14 0.625 5.031 -3.105
C15 0.032 4.015 -0.680
C16 -0.208 2.962 0.189
H17 -1.719 -2.840 1.043
H18 -0.920 -4.303 0.438
H19 1.901 -3.083 0.834
H20 0.464 -3.181 3.831
H21 -0.637 1.014 1.777
H22 0.161 0.364 -1.959
H23 0.588 2.228 -3.506
H24 -0.001 5.039 -0.338
H25 -0.432 3.175 1.226

3445 meV higher:
atom x y z
O1 0.094 -3.099 -1.525
C2 -0.287 -2.571 -0.519
C3 -0.773 -3.260 0.711
B4 0.256 -3.151 1.914
O5 1.608 -3.076 1.746
O6 -0.237 -3.208 3.176
O7 -0.222 -1.193 -0.494
N8 -0.490 -0.655 0.776
C9 -0.437 0.626 0.785
C10 -0.168 1.631 -0.245
C11 0.122 1.374 -1.593
C12 0.363 2.423 -2.469
C13 0.403 3.649 -2.407
Cl14 0.625 5.031 -3.105
C15 0.032 4.015 -0.680
C16 -0.208 2.962 0.189
H17 -1.719 -2.840 1.043
H18 -0.920 -4.303 0.438
H19 1.901 -3.083 0.834
H20 0.464 -3.181 3.831
H21 -0.637 1.014 1.777
H22 0.161 0.364 -1.959
H23 0.588 2.228 -3.506
H24 -0.001 5.039 -0.338
H25 -0.432 3.175 1.226

N#Cc1ccc(/C=C\C=C/OC(F)(F)F)cc1

1832 meV higher:
atom x y z
N1 -5.743 -2.443 0.618
C2 -4.649 -2.069 0.295
C3 -3.317 -1.828 -0.173
C4 -2.405 -1.513 0.907
C5 -1.111 -1.158 0.550
C6 -0.607 -1.180 -0.735
C7 0.670 -0.841 -1.231
C8 1.456 0.045 -0.689
C9 1.044 1.116 0.303
C10 1.869 2.015 0.777
O11 3.217 1.920 0.548
C12 4.034 2.912 1.084
F13 3.958 2.871 2.317
F14 3.497 4.178 0.725
F15 5.181 2.789 0.634
C16 -1.695 -1.580 -1.735
C17 -2.948 -1.898 -1.437
H18 -2.744 -1.460 1.949
H19 -0.357 -0.938 1.274
H20 1.170 -1.501 -1.925
H21 2.493 0.206 -1.014
H22 -0.032 1.194 0.553
H23 1.576 2.749 1.467
H24 -1.351 -1.551 -2.739
H25 -3.685 -2.146 -2.226

Relaxed:
atom x y z
N1 -5.758 -2.395 0.545
C2 -4.666 -2.140 0.256
C3 -3.313 -1.824 -0.098
C4 -2.396 -1.480 0.896
C5 -1.089 -1.170 0.551
C6 -0.675 -1.191 -0.785
C7 0.702 -0.871 -1.184
C8 1.476 0.115 -0.694
C9 1.065 1.122 0.265
C10 1.895 2.016 0.807
O11 3.245 1.978 0.504
C12 3.999 2.939 1.077
F13 3.960 2.878 2.408
F14 3.600 4.162 0.731
F15 5.242 2.768 0.679
C16 -1.600 -1.568 -1.766
C17 -2.910 -1.874 -1.434
H18 -2.707 -1.469 1.930
H19 -0.373 -0.938 1.326
H20 1.115 -1.487 -1.974
H21 2.485 0.203 -1.077
H22 0.025 1.203 0.545
H23 1.586 2.791 1.490
H24 -1.288 -1.609 -2.800
H25 -3.621 -2.153 -2.197

CC(=O)C/C=C(\O)CS

Relaxed:
atom x y z
C1 -1.655 -1.018 -2.097
C2 -1.579 -0.227 -0.825
O3 -1.796 0.972 -0.796
C4 -1.162 -0.949 0.437
C5 0.312 -0.722 0.673
C6 0.825 0.480 0.977
O7 0.109 1.624 1.071
C8 2.265 0.704 1.285
S9 3.107 1.694 0.010
H10 -1.872 -0.367 -2.937
H11 -0.708 -1.535 -2.254
H12 -2.429 -1.782 -2.002
H13 -1.367 -2.014 0.359
H14 -1.748 -0.539 1.263
H15 0.988 -1.560 0.599
H16 -0.724 1.539 0.573
H17 2.798 -0.242 1.327
H18 2.362 1.205 2.246
H19 2.274 2.737 0.090

437 meV higher:
atom x y z
C1 -1.655 -1.018 -2.097
C2 -1.579 -0.227 -0.825
O3 -1.818 1.092 -0.793
C4 -1.162 -0.949 0.437
C5 0.312 -0.722 0.673
C6 0.825 0.480 0.977
O7 0.109 1.624 1.071
C8 2.265 0.704 1.285
S9 3.107 1.694 0.010
H10 -1.872 -0.367 -2.937
H11 -0.708 -1.535 -2.254
H12 -2.429 -1.782 -2.002
H13 -1.367 -2.014 0.359
H14 -1.748 -0.539 1.263
H15 0.988 -1.560 0.599
H16 -0.724 1.539 0.573
H17 2.798 -0.242 1.327
H18 2.362 1.205 2.246
H19 2.274 2.737 0.090

COc1ccc(N2C[C@@H]2c2cccs2)cc1

9740 meV higher:
atom x y z
C1 -0.419 3.144 4.418
O2 -1.114 3.118 3.189
C3 -0.570 2.200 2.357
C4 0.534 1.238 2.730
C5 0.914 0.215 1.734
C6 0.280 0.257 0.462
N7 1.000 -0.582 -0.565
C8 0.984 -1.947 -0.135
C9 -0.050 -1.611 -1.023
C10 -0.032 -1.771 -2.530
C11 -0.716 -2.416 -3.440
C12 -0.405 -2.512 -4.770
C13 0.953 -1.901 -4.840
S14 1.372 -1.260 -3.346
C15 -0.507 1.019 0.193
C16 -1.225 2.170 1.099
H17 -0.539 2.136 5.131
H18 -1.132 3.947 4.981
H19 0.594 3.409 4.334
H20 0.893 1.359 3.622
H21 1.800 -0.387 2.120
H22 1.802 -2.625 -0.515
H23 0.677 -2.274 0.866
H24 -1.164 -1.595 -0.704
H25 -1.833 -2.765 -3.115
H26 -0.726 -2.733 -5.487
H27 1.420 -1.677 -5.840
H28 -1.057 1.081 -0.778
H29 -1.844 2.821 0.882

Relaxed:
atom x y z
C1 -0.448 3.167 4.455
O2 -1.052 3.057 3.182
C3 -0.535 2.121 2.337
C4 0.513 1.264 2.655
C5 0.958 0.338 1.711
C6 0.370 0.261 0.457
N7 0.874 -0.626 -0.524
C8 0.994 -2.035 -0.178
C9 -0.055 -1.568 -1.133
C10 0.058 -1.767 -2.589
C11 -0.803 -2.434 -3.417
C12 -0.354 -2.464 -4.766
C13 0.838 -1.819 -4.927
S14 1.416 -1.163 -3.453
C15 -0.679 1.129 0.144
C16 -1.128 2.048 1.076
H17 -0.534 2.235 5.017
H18 -0.983 3.953 4.974
H19 0.606 3.439 4.369
H20 0.992 1.300 3.621
H21 1.778 -0.323 1.957
H22 1.871 -2.534 -0.562
H23 0.660 -2.330 0.809
H24 -1.069 -1.563 -0.748
H25 -1.721 -2.885 -3.070
H26 -0.892 -2.934 -5.575
H27 1.399 -1.678 -5.836
H28 -1.134 1.083 -0.836
H29 -1.940 2.723 0.846

C#CCCC(=O)Cc1ccc(OC)cc1

5269 meV higher:
atom x y z
C1 2.317 -1.969 -4.434
C2 1.768 -1.019 -4.018
C3 1.172 0.112 -3.437
C4 -0.037 -0.187 -2.560
C5 -0.759 0.951 -2.046
O6 -0.440 2.096 -2.184
C7 -1.818 0.750 -0.970
C8 -1.365 0.390 0.278
C9 -1.355 -0.943 0.851
C10 -0.905 -1.293 2.083
C11 -0.092 -0.255 2.719
O12 0.446 -0.611 3.853
C13 1.196 0.062 4.743
C14 0.100 0.944 2.339
C15 -0.658 1.266 1.091
H16 2.539 -2.908 -4.767
H17 1.828 0.577 -2.752
H18 0.916 0.852 -4.062
H19 0.143 -0.997 -1.789
H20 -0.909 -0.711 -3.255
H21 -2.486 1.741 -0.836
H22 -2.528 -0.223 -1.403
H23 -1.924 -1.557 0.114
H24 -0.977 -2.269 2.508
H25 1.497 -0.426 5.481
H26 2.055 0.641 4.070
H27 0.671 0.849 4.952
H28 0.497 1.645 2.830
H29 -0.455 2.268 0.669

Relaxed:
atom x y z
C1 2.202 -2.051 -4.425
C2 1.722 -1.049 -3.957
C3 1.116 0.145 -3.372
C4 -0.154 -0.192 -2.600
C5 -0.804 1.030 -1.995
O6 -0.437 2.154 -2.257
C7 -1.917 0.771 -0.998
C8 -1.314 0.379 0.329
C9 -1.451 -0.913 0.839
C10 -0.861 -1.276 2.038
C11 -0.111 -0.344 2.756
O12 0.432 -0.792 3.920
C13 1.214 0.127 4.657
C14 0.038 0.949 2.264
C15 -0.563 1.297 1.056
H16 2.635 -2.924 -4.844
H17 1.829 0.630 -2.705
H18 0.889 0.867 -4.155
H19 0.050 -0.911 -1.804
H20 -0.887 -0.668 -3.256
H21 -2.502 1.685 -0.907
H22 -2.561 -0.030 -1.360
H23 -2.029 -1.647 0.291
H24 -0.968 -2.274 2.437
H25 1.558 -0.410 5.534
H26 2.073 0.467 4.078
H27 0.622 0.990 4.968
H28 0.613 1.689 2.798
H29 -0.436 2.301 0.673

C=C/C(O)=C/C(=O)CO

190 meV higher:
atom x y z
C1 -1.367 -0.672 -3.136
C2 -0.880 -1.044 -1.984
C3 -0.449 -0.054 -0.973
O4 -0.601 1.206 -1.257
C5 0.107 -0.459 0.191
C6 0.547 0.506 1.194
O7 0.412 1.724 1.061
C8 1.115 0.028 2.523
O9 1.464 1.059 3.348
H10 -1.700 -1.394 -3.849
H11 -1.500 0.396 -3.394
H12 -0.704 -2.064 -1.736
H13 -0.269 1.761 -0.519
H14 0.244 -1.495 0.413
H15 2.023 -0.583 2.253
H16 0.369 -0.646 3.025
H17 1.175 1.839 2.877

Relaxed:
atom x y z
C1 -1.381 -0.659 -3.149
C2 -0.846 -1.028 -1.982
C3 -0.428 -0.067 -0.967
O4 -0.607 1.210 -1.275
C5 0.113 -0.465 0.222
C6 0.521 0.497 1.209
O7 0.411 1.720 1.043
C8 1.112 0.001 2.508
O9 1.461 1.059 3.351
H10 -1.679 -1.396 -3.879
H11 -1.525 0.385 -3.386
H12 -0.698 -2.070 -1.737
H13 -0.281 1.733 -0.506
H14 0.235 -1.519 0.421
H15 1.988 -0.611 2.271
H16 0.379 -0.653 2.989
H17 1.224 1.864 2.871